Calculated positions (Å), a relaxed molecule. Atoms in the order of the SMILES, hydrogens last

N1: at (-0.84, -5.70, 2.86)
C2: at (-0.82, -4.63, 2.43)
C3: at (-0.80, -3.30, 1.90)
C4: at (0.31, -2.86, 1.17)
C5: at (0.34, -1.57, 0.66)
C6: at (-0.74, -0.70, 0.87)
C7: at (-0.70, 0.70, 0.29)
C8: at (0.52, 1.44, 0.73)
C9: at (1.42, 1.97, -0.10)
C10: at (1.32, 1.88, -1.59)
C11: at (1.39, 3.26, -2.21)
O12: at (1.44, 4.30, -1.62)
O13: at (1.41, 3.18, -3.56)
C14: at (0.08, 1.15, -2.05)
C15: at (-0.81, 0.64, -1.21)
C16: at (-1.84, -1.15, 1.60)
C17: at (-1.87, -2.44, 2.11)
H18: at (1.15, -3.53, 1.01)
H19: at (1.19, -1.23, 0.10)
H20: at (-1.59, 1.22, 0.68)
H21: at (0.66, 1.54, 1.80)
H22: at (2.27, 2.51, 0.30)
H23: at (2.19, 1.34, -1.98)
H24: at (1.45, 4.08, -3.89)
H25: at (-0.06, 1.06, -3.12)
H26: at (-1.68, 0.12, -1.61)
H27: at (-2.67, -0.49, 1.76)
H28: at (-2.73, -2.79, 2.68)

Bonds of each atom but hydrogen, with their lengths:
N1: C2 1.15
C2: N1 1.15, C3 1.43
C3: C2 1.43, C4 1.40, C17 1.39
C4: C3 1.40, C5 1.39, H18 1.09
C5: C4 1.39, C6 1.40, H19 1.07
C6: C5 1.40, C7 1.52, C16 1.39
C7: C6 1.52, C8 1.49, C15 1.51, H20 1.10
C8: C7 1.49, C9 1.33, H21 1.08
C9: C8 1.33, C10 1.50, H22 1.08
C10: C9 1.50, C11 1.51, C14 1.51, H23 1.10
C11: C10 1.51, O12 1.20, O13 1.35
O12: C11 1.20
O13: C11 1.35, H24 0.96
C14: C10 1.51, C15 1.33, H25 1.08
C15: C7 1.51, C14 1.33, H26 1.09
C16: C6 1.39, C17 1.39, H27 1.07
C17: C3 1.39, C16 1.39, H28 1.09

Double bonds: C8=C9, C11=O12, C14=C15
Triple bond: N1#C2
Aromatic bonds: C3:C4, C3:C17, C4:C5, C5:C6, C6:C16, C16:C17

C10 [C@H]: H23, C11, C14 anticlockwise seen from C9

SMILES: N#Cc1ccc([C@H]2C=C[C@H](C(=O)O)C=C2)cc1